## Interaction energies (computed, isolated molecules, molecules kept rigid in the shapes that they have in contact, zero with the same shapes far apart, ±0.4 kJ/mol)

### CCCCCCl and CC#N, Cl···C

distance (Å)	interaction energy (kJ/mol)
3.28	-13.3
3.48	-19.8
3.68	-21.4
3.88	-20.5
4.08	-18.6
4.38	-15.3
4.68	-12.3
5.18	-8.5
5.68	-6.0
6.68	-3.2
7.68	-1.8
9.68	-0.8

### C=C[C@@H](O)Br and CCO, Br···C

distance (Å)	interaction energy (kJ/mol)
3.56	-10.8
3.76	-21.8
3.96	-24.2
4.16	-22.8
4.36	-20.0
4.66	-15.3
4.96	-11.3
5.46	-6.8
5.96	-4.2
6.96	-1.8
7.96	-0.9
9.96	-0.3

### Br and CSSC, Br···S

distance (Å)	interaction energy (kJ/mol)
3.33	-9.8
3.53	-18.7
3.73	-20.7
3.93	-19.6
4.13	-17.1
4.43	-13.0
4.73	-9.5
5.23	-5.3
5.73	-3.0
6.73	-0.9
7.73	-0.3
9.73	0.0